Computed conformers of O=N[C@@H](C[N+](=O)[O-])c1ccc([N+](=O)[O-])cc1 (gas phase, atoms numbered as in the SMILES, hydrogens last, ±0.1 kcal/mol):

conformer: shape | relative energy (kcal/mol)
1: O1-N2-C3-C4 -6°; N2-C3-C4-N5 -65°; C3-C4-N5-O6 160°; N2-C3-C8-C9 122°; C10-C11-N12-O13 -1° | 0.00
2: O1-N2-C3-C4 -3°; N2-C3-C4-N5 -177°; C3-C4-N5-O6 55°; N2-C3-C8-C9 -55°; C10-C11-N12-O13 179° | 0.17
3: O1-N2-C3-C4 142°; N2-C3-C4-N5 -68°; C3-C4-N5-O6 177°; N2-C3-C8-C9 117°; C10-C11-N12-O13 -1° | 0.77
4: O1-N2-C3-C4 117°; N2-C3-C4-N5 176°; C3-C4-N5-O6 53°; N2-C3-C8-C9 131°; C10-C11-N12-O13 -180° | 0.90
5: O1-N2-C3-C4 33°; N2-C3-C4-N5 76°; C3-C4-N5-O6 138°; N2-C3-C8-C9 149°; C10-C11-N12-O13 179° | 1.53